Conformers, calculated (gas phase, atoms numbered as in the SMILES, hydrogens last, from a machine-learned potential, ±0.4 kJ/mol)

**NNc1ccc2c([C@@H](O)[C@@]34CCCS[C@@H]3CC4)cccc2c1**

conformer: shape | energy above the lowest (kJ/mol)
- 1: H23-N1-N2-C3 35°; N1-N2-C3-C4 -162°; C6-C7-C8-O9 139°; C7-C8-O9-H29 -52°; C7-C8-C10-C11 59°; C8 on C10 axial; C17 on C10 axial; C16 on C15 axial | 0.0
- 2: H23-N1-N2-C3 83°; N1-N2-C3-C4 162°; C6-C7-C8-O9 152°; C7-C8-O9-H29 92°; C7-C8-C10-C11 166°; C8 on C10 axial; C17 on C10 axial; C16 on C15 axial | 2.1
- 3: H23-N1-N2-C3 83°; N1-N2-C3-C4 161°; C6-C7-C8-O9 -55°; C7-C8-O9-H29 -56°; C7-C8-C10-C11 38°; C8 on C10 axial; C17 on C10 axial; C16 on C15 axial | 2.3
- 4: H23-N1-N2-C3 83°; N1-N2-C3-C4 161°; C6-C7-C8-O9 154°; C7-C8-O9-H29 -51°; C7-C8-C10-C11 -53°; C8 on C10 axial; C17 on C10 axial; C16 on C15 axial | 5.1
- 5: H23-N1-N2-C3 82°; N1-N2-C3-C4 162°; C6-C7-C8-O9 139°; C7-C8-O9-H29 -54°; C7-C8-C10-C11 55° | 9.0

**NNc1ccc2c([C@@H](O)[C@@]34CCCS[C@H]3CC4)cccc2c1**

- 1: H23-N1-N2-C3 83°; N1-N2-C3-C4 162°; C6-C7-C8-O9 139°; C7-C8-O9-H29 -163°; C7-C8-C10-C11 71° | 0.0
- 2: H23-N1-N2-C3 -35°; N1-N2-C3-C4 161°; C6-C7-C8-O9 -42°; C7-C8-O9-H29 -167°; C7-C8-C10-C11 78° | 2.9
- 3: H23-N1-N2-C3 35°; N1-N2-C3-C4 -162°; C6-C7-C8-O9 139°; C7-C8-O9-H29 -59°; C7-C8-C10-C11 61° | 7.5
- 4: H23-N1-N2-C3 34°; N1-N2-C3-C4 -161°; C6-C7-C8-O9 140°; C7-C8-O9-H29 -43°; C7-C8-C10-C11 -53° | 11.2
- 5: H23-N1-N2-C3 32°; N1-N2-C3-C4 33°; C6-C7-C8-O9 141°; C7-C8-O9-H29 -44°; C7-C8-C10-C11 -54° | 15.8

**NNc1ccc2c([C@@H](O)[C@]34CCCS[C@H]3CC4)cccc2c1**

- 1: H23-N1-N2-C3 83°; N1-N2-C3-C4 162°; C6-C7-C8-O9 -46°; C7-C8-O9-H29 -46°; C7-C8-C10-C11 -170°; C8 on C10 axial; C17 on C10 axial; C16 on C15 axial | 0.0
- 2: H23-N1-N2-C3 83°; N1-N2-C3-C4 161°; C6-C7-C8-O9 -43°; C7-C8-O9-H29 -49°; C7-C8-C10-C11 -180°; C8 on C10 axial; C17 on C10 axial; C16 on C15 axial | 0.1
- 3: H23-N1-N2-C3 87°; N1-N2-C3-C4 -33°; C6-C7-C8-O9 150°; C7-C8-O9-H29 165°; C7-C8-C10-C11 -55°; C8 on C10 axial; C17 on C10 axial; C16 on C15 axial | 4.6
- 4: H23-N1-N2-C3 83°; N1-N2-C3-C4 163°; C6-C7-C8-O9 145°; C7-C8-O9-H29 160°; C7-C8-C10-C11 -61° | 10.8
- 5: H23-N1-N2-C3 -35°; N1-N2-C3-C4 162°; C6-C7-C8-O9 142°; C7-C8-O9-H29 -51°; C7-C8-C10-C11 51° | 13.2

**COC(=O)CC(=O)/C=C\CC#N**

- 1: C1-O2-C3-O4 -1°; O2-C3-C5-C6 -101°; C3-C5-C6-O7 122°; C5-C6-C8-C9 -175°; C8-C9-C10-C11 175° | 0.0
- 2: C1-O2-C3-O4 0°; O2-C3-C5-C6 168°; C3-C5-C6-O7 -115°; C5-C6-C8-C9 -180°; C8-C9-C10-C11 177° | 0.7
- 3: C1-O2-C3-O4 0°; O2-C3-C5-C6 -166°; C3-C5-C6-O7 112°; C5-C6-C8-C9 -160°; C8-C9-C10-C11 149° | 1.1
- 4: C1-O2-C3-O4 4°; O2-C3-C5-C6 82°; C3-C5-C6-O7 0°; C5-C6-C8-C9 171°; C8-C9-C10-C11 -165° | 1.2
- 5: C1-O2-C3-O4 0°; O2-C3-C5-C6 -167°; C3-C5-C6-O7 114°; C5-C6-C8-C9 173°; C8-C9-C10-C11 -166° | 1.3

**CCOCOc1c(O)cc(C(=O)OC)cc1/N=N/c1ccccc1**

- 1: C1-C2-O3-C4 -177°; C2-O3-C4-O5 72°; O3-C4-O5-C6 93°; C4-O5-C6-C7 -72°; C6-C7-O8-H32 19°; hydrogen bond O8-H···O3 1.79 Å | 0.0
- 2: C1-C2-O3-C4 84°; C2-O3-C4-O5 75°; O3-C4-O5-C6 92°; C4-O5-C6-C7 -75°; C6-C7-O8-H32 20°; hydrogen bond O8-H···O3 1.81 Å | 5.5
- 3: C1-C2-O3-C4 -77°; C2-O3-C4-O5 -66°; O3-C4-O5-C6 -43°; C4-O5-C6-C7 145°; C6-C7-O8-H32 3° | 6.2
- 4: C1-C2-O3-C4 83°; C2-O3-C4-O5 69°; O3-C4-O5-C6 45°; C4-O5-C6-C7 -147°; C6-C7-O8-H32 -3° | 6.2
- 5: C1-C2-O3-C4 -99°; C2-O3-C4-O5 65°; O3-C4-O5-C6 109°; C4-O5-C6-C7 140°; C6-C7-O8-H32 1° | 10.4

**O=C(O)Cc1cccc(Br)c1**

- 1: O1-C2-O3-H12 2°; O1-C2-C4-C5 -95°; C2-C4-C5-C6 79° | 0.0
- 2: O1-C2-O3-H12 -2°; O1-C2-C4-C5 96°; C2-C4-C5-C6 96° | 0.5
- 3: O1-C2-O3-H12 0°; O1-C2-C4-C5 -1°; C2-C4-C5-C6 89° | 1.4
- 4: O1-C2-O3-H12 -177°; O1-C2-C4-C5 159°; C2-C4-C5-C6 -83° | 15.3
- 5: O1-C2-O3-H12 -177°; O1-C2-C4-C5 162°; C2-C4-C5-C6 90° | 15.5